Relaxed molecules: computed positions (Å); atoms in the order of the SMILES, hydrogens last

# C[Si](C)(C)CC(=O)C(=O)CC=O

atom x y z
C1 -0.671 -0.671 2.112
Si2 -0.446 -1.375 0.404
C3 -1.760 -0.741 -0.752
C4 -0.448 -3.240 0.437
C5 1.282 -0.874 -0.231
C6 1.510 0.583 -0.173
O7 2.024 1.179 0.753
C8 1.037 1.416 -1.377
O9 0.719 0.892 -2.417
C10 1.024 2.910 -1.159
C11 0.003 3.293 -0.121
O12 -0.832 2.528 0.300
H13 -1.631 -0.979 2.530
H14 -0.651 0.419 2.084
H15 0.115 -1.006 2.789
H16 -2.736 -1.132 -0.462
H17 -1.811 0.347 -0.723
H18 -1.565 -1.045 -1.781
H19 0.331 -3.628 1.094
H20 -1.406 -3.616 0.800
H21 -0.286 -3.653 -0.559
H22 1.359 -1.230 -1.259
H23 2.014 -1.371 0.405
H24 2.003 3.254 -0.822
H25 0.781 3.408 -2.098
H26 0.040 4.336 0.230

# C=C[C@H](OC(F)(F)F)S/C=C\[C@H]1CO1

C3 [C@H]: H18, O4, S9 anticlockwise seen from C2
C10=C11 Z: S9 and C12 on the same side

atom x y z
C1 0.879 -0.214 3.195
C2 -0.002 -0.903 2.474
C3 0.260 -1.454 1.111
O4 1.608 -1.160 0.733
C5 2.286 -2.169 0.163
F6 1.696 -2.634 -0.939
F7 2.423 -3.213 0.991
F8 3.487 -1.727 -0.153
S9 -0.931 -0.841 -0.116
C10 -0.682 0.884 0.058
C11 -0.865 1.756 -0.940
C12 -1.210 1.401 -2.325
C13 -2.162 2.213 -3.091
O14 -0.761 2.329 -3.322
H15 1.874 -0.013 2.827
H16 0.612 0.155 4.174
H17 -1.000 -1.096 2.845
H18 0.098 -2.534 1.108
H19 -0.423 1.225 1.051
H20 -0.756 2.814 -0.735
H21 -1.091 0.359 -2.602
H22 -2.618 3.071 -2.615
H23 -2.726 1.751 -3.892